# Bonds broken and formed (calculated, isolated molecules, 298.15 K, bond dissociation enthalpies in kcal/mol, ±0.6 kcal/mol)

C=COC(C=CC1CO1)CN + CCl → C + C=COC(C=CC1OC1Cl)CN
Broken: H-C in C=COC(C=CC1CO1)CN 103.8, C-Cl in CCl 83.6
Formed: H-C in C 104.7, C-Cl in C=COC(C=CC1OC1Cl)CN 88.9
ΔH = 187.4 - 193.6 = -6.2 kcal/mol